# Calculated reaction energies (gas phase, 298.15 K, machine-learned potential, ±3 kJ/mol)

reaction	reaction enthalpy (kJ/mol)	Gibbs energy of reaction (kJ/mol)
FC(F)(F)OCCC(Cl)CCl + chlorine (ClCl) → FC(F)(F)OC(Cl)CC(Cl)CCl + hydrogen chloride (Cl)	-118.8	-115.5
NC1CC(=O)N(N)C1 + chlorine (ClCl) → NN1CC(N)(Cl)CC1=O + hydrogen chloride (Cl)	-144.8	-142.0
O=C(O)CC(O)C(O)F + chlorine (ClCl) → O=C(O)CC(O)C(O)(F)Cl + hydrogen chloride (Cl)	-120.4	-118.4
COC(=O)c1ccc2c(F)c[nH]c2c1 + water (O) → methanol (CO) + O=C(O)c1ccc2c(F)c[nH]c2c1	20.4	15.1